# Geometry and vibrations, calculated (isolated molecules, Å, at the energy minimum)

## O=Cc1ccc(Br)s1, C5H3BrOS

Frequencies (harmonic, cm-1): 93, 124, 167, 236, 302, 307, 485, 499, 568, 676, 688, 764, 811, 899, 1001, 1003, 1074, 1227, 1253, 1334, 1408, 1459, 1568, 1734, 2948, 3212, 3240
Zero-point energy: 173.9 kJ/mol
Entropy at 298.15 K (vibrations below 60 cm^-1 counted as 60): 371.9 J/(mol K)
Rotational constants (GHz): 4.054, 0.570, 0.499

11
O=Cc1ccc(Br)s1 C5H3BrOS
C -1.1551 1.4503 -1.2051
C -0.3742 0.1745 0.8392
H -1.8540 2.0079 -0.5589
H -1.0378 0.6733 1.5302
C 0.5435 -0.8384 1.2049
Br 2.5628 -2.5993 0.1137
H 0.6840 -1.2243 2.2013
C -0.3399 0.4673 -0.5024
O -1.0932 1.6579 -2.3972
S 0.8170 -0.4906 -1.3415
C 1.2468 -1.2786 0.1158

## CC(=O)[C@H]1CC[C@H]2CSC[C@H]([Si](C)(C)C)C[C@H]21, C14H26OSSi

Frequencies (harmonic, cm-1): 22, 40, 52, 72, 103, 130, 142, 147, 150, 161, 173, 184, 196, 202, 213, 217, 225, 251, 274, 291, 300, 313, 332, 379, 412, 478, 524, 540, 573, 605, 631, 675, 682, 694, 699, 712, 727, 750, 761, 769, 783, 827, 855, 861, 864, 874, 884, 904, 934, 939, 968, 984, 999, 1006, 1032, 1056, 1078, 1085, 1128, 1152, 1165, 1180, 1183, 1192, 1213, 1221, 1251, 1268, 1274, 1285, 1288, 1293, 1297, 1308, 1325, 1333, 1347, 1359, 1364, 1381, 1385, 1396, 1416, 1459, 1460, 1461, 1468, 1472, 1472, 1474, 1478, 1484, 1489, 1493, 1504, 1518, 1764, 2995, 3009, 3021, 3024, 3026, 3031, 3038, 3039, 3042, 3047, 3054, 3057, 3058, 3090, 3093, 3100, 3102, 3106, 3107, 3108, 3108, 3109, 3109, 3110, 3117, 3162
Zero-point energy: 984.5 kJ/mol
Entropy at 298.15 K (vibrations below 60 cm^-1 counted as 60): 608.6 J/(mol K)
Rotational constants (GHz): 0.510, 0.284, 0.222

43
CC(=O)[C@H]1CC[C@H]2CSC[C@H]([Si](C)(C)C)C[C@H]21 C14H26OSSi
H 0.8999 -4.0391 -0.7432
H -1.7741 4.2754 -0.1810
C 0.3580 -2.1750 0.2879
H -3.2650 1.9191 -1.4899
H -0.3621 1.3501 2.3182
C 2.7940 -0.4559 -1.1181
H 0.8215 1.3148 0.0144
H 1.3826 0.2404 1.2616
C -3.4193 2.1723 1.6860
H -0.2113 3.4794 -0.3357
H 3.2844 1.2197 -2.3345
H 1.7885 -1.7336 1.8278
H 4.6771 0.2070 -1.8897
H -2.1809 -0.2101 2.6947
H 1.0667 -0.1166 -2.3107
C 1.2662 -3.0199 -0.6279
H 2.2667 -3.0700 -0.1966
H 2.1569 -2.5499 -2.5829
C 1.3174 -2.2594 -1.9500
C 3.6334 0.1962 -2.1871
H -0.6247 -0.6267 -0.8335
S -0.3496 -1.6038 2.9607
H -0.6547 -2.5814 0.2455
H 0.9824 -3.2891 2.0048
C 1.3655 -0.7867 -1.5016
C -2.5058 1.2566 -1.0693
C 0.8329 -2.2447 1.7293
C 0.3465 -0.7442 -0.3462
H -1.8678 -1.0486 1.1920
O 3.2559 -0.7315 -0.0302
H -3.1222 2.4985 2.6843
H 0.4001 -2.4183 -2.5200
H -1.6888 1.1945 -1.7901
H -3.9984 1.2542 1.7937
C -1.0911 3.5745 0.3022
C -1.3912 -0.4789 1.9918
C -0.7066 0.7726 1.4510
H -4.0823 2.9338 1.2720
Si -1.9287 1.9257 0.5833
H -0.7711 4.0189 1.2459
H -2.9506 0.2645 -0.9763
H 3.5136 -0.3225 -3.1385
C 0.5360 0.4377 0.6061

## CC(=O)[C@H]1CC[C@H]2CSC[C@@H]([Si](C)(C)C)C[C@H]21, C14H26OSSi

Frequencies (harmonic, cm-1): 28, 41, 48, 64, 69, 93, 105, 116, 144, 153, 158, 166, 180, 187, 192, 213, 221, 230, 281, 284, 298, 333, 352, 357, 401, 429, 473, 555, 602, 616, 621, 654, 678, 696, 698, 706, 729, 758, 771, 782, 807, 808, 834, 860, 863, 866, 890, 895, 920, 936, 956, 989, 1009, 1024, 1033, 1044, 1080, 1104, 1119, 1144, 1155, 1167, 1182, 1214, 1232, 1242, 1257, 1278, 1284, 1288, 1290, 1292, 1297, 1299, 1301, 1325, 1344, 1356, 1369, 1384, 1386, 1405, 1407, 1455, 1459, 1460, 1461, 1465, 1471, 1472, 1474, 1478, 1484, 1494, 1502, 1518, 1764, 2983, 3010, 3015, 3022, 3023, 3025, 3025, 3025, 3037, 3038, 3046, 3052, 3067, 3071, 3089, 3091, 3097, 3103, 3105, 3106, 3108, 3109, 3110, 3110, 3119, 3161
Zero-point energy: 981.7 kJ/mol
Entropy at 298.15 K (vibrations below 60 cm^-1 counted as 60): 626.0 J/(mol K)
Rotational constants (GHz): 0.436, 0.319, 0.222

43
CC(=O)[C@H]1CC[C@H]2CSC[C@@H]([Si](C)(C)C)C[C@H]21 C14H26OSSi
S -1.0804 2.7804 -1.4059
C 1.8662 1.0585 2.6284
H -0.7390 0.2889 1.0575
H 3.8721 2.0576 -0.7010
C -1.8208 -1.8042 -0.8545
H -2.1806 2.0530 0.5653
H 2.7386 0.9785 3.2793
C -2.8476 -1.7339 0.2734
H 3.3373 -1.0566 -0.4457
H -2.3253 -2.0131 -1.8050
H 0.2713 -0.9767 0.4324
H -4.4721 -0.2977 -0.0938
H 0.9065 -3.8237 -1.6298
C -2.3905 1.9250 -0.4989
H 0.0321 2.7526 0.6930
Si 2.3578 0.8304 0.8388
H 3.2539 3.1374 0.5496
C -3.4220 -0.3038 0.1946
C -0.2348 -0.0503 0.1464
H 1.1655 0.7195 -1.2819
H 4.5372 1.9941 0.9289
H -0.7937 -0.1979 -1.9206
H -3.0505 0.3892 -1.8191
H 1.4152 2.0372 2.8012
C 3.1037 -0.8685 0.6040
O -0.6795 -3.5579 0.3009
H 2.4386 -1.6622 0.9473
H -0.2408 -3.0602 -2.7654
H -3.6093 -2.5054 0.1795
H 1.1078 3.0887 -0.6555
H -3.3610 0.1884 1.1667
H 0.8638 -2.0594 -1.8378
C -1.2647 -0.3659 -0.9512
C 0.3207 2.4184 -0.3076
H 1.1499 0.2979 2.9425
H -2.3424 -1.9048 1.2232
C 3.6168 2.1268 0.3579
C -0.7490 -2.8560 -0.6855
H 4.0342 -0.9542 1.1680
H -3.3140 2.4662 -0.7050
C -2.5607 0.4522 -0.8433
C 0.2604 -2.9686 -1.8020
C 0.8288 0.9801 -0.2693